**Enthalpies of homolysis (computed, gas phase, 298.15 K, machine-learned potential, ±1.8 kJ/mol)**

**CBCC(C)=O**

bond: radicals formed | enthalpy of homolysis (kJ/mol)
C-B: [CH3] + [BH]CC(C)=O | 440
C-B: [BH]C + [CH2]C(C)=O | 412
C-C: [CH2]BC + C[C]=O | 324
C-C: CBC[C]=O + [CH3] | 351
C-H: [CH2]BCC(C)=O + [H] | 398
B-H: C[B]CC(C)=O + [H] | 434
C-H: CB[CH]C(C)=O + [H] | 384
C-H: [CH2]C(=O)CBC + [H] | 403

**CBCC(N)=O**

C-B: [CH3] + [BH]CC(N)=O | 444
C-B: [BH]C + [CH2]C(N)=O | 422
C-C: [CH2]BC + N[C]=O | 340
C-N: CBC[C]=O + [NH2] | 410
C-H: [CH2]BCC(N)=O + [H] | 397
B-H: C[B]CC(N)=O + [H] | 434
C-H: CB[CH]C(N)=O + [H] | 392
N-H: CBCC([NH])=O + [H] | 465

**CBCF**

C-B: [CH3] + [BH]CF | 445
C-B: [BH]C + [CH2]F | 429
C-F: [CH2]BC + [F] | 431
C-H: [CH2]BCF + [H] | 398
B-H: C[B]CF + [H] | 436
C-H: CB[CH]F + [H] | 363